## Bonds broken and formed, computed (gas phase, 298.15 K, bond dissociation enthalpies in kcal/mol, ±0.5 kcal/mol)

CSCC=NCO + O (water) -> OC=NCO + CSC (dimethyl sulfide); broken C-C in CSCC=NCO 84.1, O-H in O (water) 118.6; formed C-O in OC=NCO 107.9, C-H in CSC (dimethyl sulfide) 93.5; ΔH 202.7 - 201.4 = 1.3 kcal/mol

C=CCCCC(C)=O + ClCl (chlorine) -> CC(=O)CCl + C=CCCCl; broken C-C in C=CCCCC(C)=O 84.7, Cl-Cl in ClCl (chlorine) 57.8; formed C-Cl in CC(=O)CCl 76.2, C-Cl in C=CCCCl 84.9; ΔH 142.5 - 161.1 = -18.6 kcal/mol